Calculated enthalpies of isomers (isolated molecules, 298.15 K)

C6H9NO3 (±1.9 kJ/mol)

isomer: ΔH relative to the lowest isomer listed (kJ/mol)
- CN1C[C@H](C(=O)O)CC1=O: 0.0
- CC(=O)N1C[C@H](O)CC1=O: 23.4
- COC(=O)N1CCCC1=O: 28.8

C9H7F (±1.9 kJ/mol)

- CC#Cc1ccc(F)cc1: 0.0
- F[C@H]1C=C1c1ccccc1: 64.7
- Fc1ccc(C2=CC2)cc1: 86.2
- Fc1ccc(C2C=C2)cc1: 111.9

C4H4ClN (±1.2 kJ/mol)

- C/C(Cl)=C\C#N: 0.0
- N#C[C@H]1C[C@@H]1Cl: 55.2
- C#CC(=N)CCl: 151.9
- C#CN1C[C@H]1Cl: 266.8

C8H15NO2 (±0.9 kJ/mol)

- CC(C)[C@H]1COC(=O)[C@@H]1CN: 0.0
- CC(C)[C@H]1COC(=O)[C@H]1CN: 6.7

C8H18BNO2 (±2 kJ/mol)

- CN[C@H]1CCCCC[C@H]1B(O)O: 0.0
- CN(C)[C@@H]1CC[C@@H](B(O)O)CC1: 16.5
- CN(C)[C@]1(C)CCC[C@@H]1B(O)O: 18.8

C9H14S (±0.8 kJ/mol)

- C#CC[C@@H]1CC[C@@H](S)CC1: 0.0
- C#CC[C@@H]1CC[C@H](S)CC1: 4.4